Reaction enthalpies from bond strengths (computed, isolated molecules, 298.15 K, bond dissociation enthalpies in kcal/mol, machine-learned potential, ±0.5 kcal/mol)

COC(=O)c1ncno1 + S (hydrogen sulfide) -> CS (methanethiol) + O=C(O)c1ncno1; broken C-O in COC(=O)c1ncno1 90.8, S-H in S (hydrogen sulfide) 90.9; formed C-S in CS (methanethiol) 74.4, O-H in O=C(O)c1ncno1 112.1; ΔH 181.7 - 186.5 = -4.8 kcal/mol